# Computed heats of reaction (isolated molecules, 298.15 K, from a machine-learned potential, ±0.6 kcal/mol)

reaction: type, heat of reaction (kcal/mol), ΔG (kcal/mol), log10 K
CCCSSCC(=O)O + [H][H] -> CCCS + O=C(O)CS: cleavage of the disulfide with hydrogen, -3.8, -8.3, 6.1
CCCSSCC(=O)O + CO -> CCCSSCC(=O)OC + O: esterification with methanol, -5.3, -4.0, 2.9
CCCSSCC(=O)O + CN -> CCCSSCC(=O)NC + O: condensation of the acid with methylamine, -9.1, -8.0, 5.9
CCCSSCC(=O)O + ClCl -> CCCSSC(Cl)C(=O)O + Cl: chlorination of a saturated carbon, -24.2, -23.3, 17.0
CCCSSCC(=O)O + ClCl -> CC(Cl)CSSCC(=O)O + Cl: chlorination of a saturated carbon, -31.1, -30.1, 22.0
CCCSSCC(=O)O + C -> CCC + CSSCC(=O)O: exchange of groups with methane, 4.2, 2.3, -1.7
CCCSSCC(=O)O -> CCCSSC + O=C=O: loss of carbon dioxide, -8.2, -19.5, 14.3
CCCSSCC(=O)O + C -> CCCSSCC + O=CO: exchange of groups with methane, 7.0, 5.1, -3.8
CCCSSCC(F)F + ClCl -> CCCSSCC(F)(F)Cl + Cl: chlorination of a saturated carbon, -29.2, -27.7, 20.3
CCCSSCC(F)F + C -> CCCSSCC + FCF: exchange of groups with methane, 7.1, 5.7, -4.2
CCCSSCC(F)F + [H][H] -> CCCS + FC(F)CS: cleavage of the disulfide with hydrogen, -5.1, -9.0, 6.6
CCCSSCC(F)F + C -> CC(F)F + CCCSSC: exchange of groups with methane, 1.0, -1.6, 1.2
CCCSSCC(F)F + ClCl -> CC(Cl)CSSCC(F)F + Cl: chlorination of a saturated carbon, -31.2, -30.1, 22.1
CCCSSCCC#N + ClCl -> CCC(Cl)SSCCC#N + Cl: chlorination of a saturated carbon, -28.9, -28.2, 20.7
CCCSSCCC#N + C -> CC + CCSSCCC#N: exchange of groups with methane, 2.9, 1.5, -1.1
CCCSSCCC#N + O -> CCCSSCCC(N)=O: addition of water to the C≡N bond, -17.9, -7.0, 5.1
CCCSSCCC#N + ClCl -> CC(Cl)CSSCCC#N + Cl: chlorination of a saturated carbon, -30.5, -30.0, 22.0
CCCSSCCC#N + [H][H] -> CCCS + N#CCCS: cleavage of the disulfide with hydrogen, -3.7, -8.1, 5.9